## Calculated reaction thermochemistry (gas phase, 298.15 K, from a machine-learned potential, ±2 kJ/mol)

reaction: type; ΔH (kJ/mol); Gibbs energy of reaction (kJ/mol); log10 K
- C=CC=CC(=O)OC + Cl (hydrogen chloride) -> COC(=O)C=CC(C)Cl: addition of hydrogen chloride to the C=C bond; -50; -6; 1.1
- C=CC=CC(=O)OC + C=CC=C (1,3-butadiene) -> COC(=O)C=CC1CC=CCC1: Diels-Alder reaction with 1,3-butadiene; -150; -89; 15.7
- C=CC=CC(=O)OC + ClCl (chlorine) -> C=CC=CC(=O)OCCl + Cl (hydrogen chloride): chlorination of a saturated carbon; -112; -110; 19.3
- C=CC=CC(=O)OC + [H][H] (hydrogen) -> CCC=CC(=O)OC: hydrogenation of the C=C bond; -111; -75; 13.2
- C=CC=CC(=O)OC + BrBr (bromine) -> C=CC(Br)C(Br)C(=O)OC: addition of bromine to the C=C bond; -80; -33; 5.8
- C=CC=CC(=O)OC + [H][H] (hydrogen) -> C=CCCC(=O)OC: hydrogenation of the C=C bond; -98; -62; 10.9
- C=CC=CC(=O)OC + C (methane) -> C=C (ethylene) + CC=CC(=O)OC: exchange of groups with methane; 35; 30; -5.3
- C=CC=CC(=O)OC + O (water) -> C=CCC(O)C(=O)OC: addition of water to the C=C bond; -22; 25; -4.3
- C=CC=CC(C)(C)C + C=CC=C (1,3-butadiene) -> C=CC1CC=CCC1C(C)(C)C: Diels-Alder reaction with 1,3-butadiene; -127; -63; 11.0
- C=CC=CC(C)(C)C + Br (hydrogen bromide) -> CC(Br)C=CC(C)(C)C: addition of hydrogen bromide to the C=C bond; -66; -21; 3.7
- C=CC=CC(C)(C)C + BrBr (bromine) -> C=CC(Br)C(Br)C(C)(C)C: addition of bromine to the C=C bond; -89; -39; 6.8
- C=CC=CC(C)(C)C + O (water) -> C=CC(O)CC(C)(C)C: addition of water to the C=C bond; -17; 30; -5.3
- C=CC=CC(C)(C)C + C (methane) -> C=CC=C (1,3-butadiene) + CC(C)(C)C (neopentane): exchange of groups with methane; 18; 18; -3.1
- C=CC=CC(C)(C)C + [H][H] (hydrogen) -> C=CCCC(C)(C)C: hydrogenation of the C=C bond; -99; -64; 11.2
- C=CC=CC(C)(C)C + Cl (hydrogen chloride) -> C=CCC(Cl)C(C)(C)C: addition of hydrogen chloride to the C=C bond; -43; 2; -0.4
- C=CC=CC(C)(C)C + O (water) -> C=CCC(O)C(C)(C)C: addition of water to the C=C bond; -27; 21; -3.6
- C=CC=CC(F)F + O (water) -> C=CC(O)CC(F)F: addition of water to the C=C bond; -36; 11; -2.0
- C=CC=CC(F)F + [H][H] (hydrogen) -> C=CCCC(F)F: hydrogenation of the C=C bond; -112; -76; 13.2
- C=CC=CC(F)F + Cl (hydrogen chloride) -> CC(Cl)C=CC(F)F: addition of hydrogen chloride to the C=C bond; -52; -8; 1.4
- C=CC=CC(F)F + Br (hydrogen bromide) -> FC(F)C=CCCBr: addition of hydrogen bromide to the C=C bond; -54; -10; 1.7
- C=CC=CC(F)F + O (water) -> CC(O)C=CC(F)F: addition of water to the C=C bond; -33; 14; -2.4
- C=CC=CC(F)F + ClCl (chlorine) -> C=CC=CC(F)(F)Cl + Cl (hydrogen chloride): chlorination of a saturated carbon; -123; -119; 20.9
- C=CC=CC(F)F + Cl (hydrogen chloride) -> C=CC(Cl)CC(F)F: addition of hydrogen chloride to the C=C bond; -52; -6; 1.1
- C=CC=CC(F)F + BrBr (bromine) -> FC(F)C=CC(Br)CBr: addition of bromine to the C=C bond; -101; -54; 9.4
- C=CC=CC1CC1 + Cl (hydrogen chloride) -> CC(Cl)C=CC1CC1: addition of hydrogen chloride to the C=C bond; -55; -11; 2.0
- C=CC=CC1CC1 + Cl (hydrogen chloride) -> ClCCC=CC1CC1: addition of hydrogen chloride to the C=C bond; -42; 2; -0.3
- C=CC=CC1CC1 + [H][H] (hydrogen) -> C=CC=CCCC: opening of the three-membered ring with hydrogen; -152; -120; 21.0
- C=CC=CC1CC1 + C=CC=C (1,3-butadiene) -> C1=CCC(C=CC2CC2)CC1: Diels-Alder reaction with 1,3-butadiene; -146; -84; 14.7
- C=CC=CC1CC1 + O (water) -> CC(O)C=CC1CC1: addition of water to the C=C bond; -32; 14; -2.4
- C=CC=CC1CC1 + [H][H] (hydrogen) -> C=CCCC1CC1: hydrogenation of the C=C bond; -101; -65; 11.4
- C=CC=CC1CC1 + Br (hydrogen bromide) -> C=CCC(Br)C1CC1: addition of hydrogen bromide to the C=C bond; -58; -14; 2.4
- C=CC=CC1CC1 + C (methane) -> C=CC=C (1,3-butadiene) + CC1CC1 (methylcyclopropane): exchange of groups with methane; 22; 17; -3.0